Relaxed molecules: calculated positions (bohr); atoms in the order of the SMILES, hydrogens last

COCC(F)F

C1: at (2.703, 1.572, -1.752)
O2: at (0.636, -0.094, -1.538)
C3: at (-0.538, 0.114, 0.825)
C4: at (-2.580, -1.860, 0.953)
F5: at (-1.550, -4.196, 1.125)
F6: at (-3.964, -1.476, 3.082)
H7: at (2.113, 3.531, -1.454)
H8: at (3.455, 1.374, -3.648)
H9: at (4.174, 1.103, -0.378)
H10: at (-1.404, 1.978, 1.077)
H11: at (0.791, -0.215, 2.377)
H12: at (-3.837, -1.830, -0.674)

Bonds of each atom but hydrogen, with their lengths:
C1: O2 2.663, H7 2.068, H8 2.049, H9 2.067
O2: C1 2.663, C3 2.647
C3: O2 2.647, C4 2.843, H10 2.071, H11 2.070
C4: C3 2.843, F5 2.559, F6 2.568, H12 2.056
F5: C4 2.559
F6: C4 2.568

C=C[C@@H](OC/C=C\[S@@](C)=O)S(C)(=O)=O

C1: at (-1.043, 3.319, 5.637)
C2: at (-2.073, 1.646, 4.068)
C3: at (-0.764, 0.676, 1.753)
O4: at (1.666, 1.681, 1.474)
C5: at (2.067, 3.042, -0.839)
C6: at (3.024, 1.326, -2.882)
C7: at (1.799, 0.479, -4.915)
S8: at (-1.351, 1.139, -5.842)
C9: at (-2.293, -2.123, -5.994)
O10: at (-2.757, 2.283, -3.696)
S11: at (-0.534, -2.741, 1.889)
C12: at (1.610, -3.280, 4.383)
O13: at (-2.980, -3.687, 2.591)
O14: at (0.616, -3.612, -0.412)
H15: at (0.830, 4.061, 5.299)
H16: at (-2.070, 3.982, 7.269)
H17: at (-3.947, 0.894, 4.390)
H18: at (-1.930, 0.972, 0.063)
H19: at (0.350, 4.020, -1.389)
H20: at (3.526, 4.422, -0.389)
H21: at (4.941, 0.652, -2.625)
H22: at (2.740, -0.760, -6.249)
H23: at (-1.249, -3.049, -7.507)
H24: at (-4.300, -2.111, -6.430)
H25: at (-1.919, -3.013, -4.180)
H26: at (3.367, -2.315, 3.949)
H27: at (1.883, -5.316, 4.448)
H28: at (0.785, -2.595, 6.132)

Bonds of each atom but hydrogen, with their lengths:
C1: C2 2.514, H15 2.043, H16 2.039
C2: C1 2.514, C3 2.831, H17 2.045
C3: C2 2.831, O4 2.644, S11 3.427, H18 2.074
O4: C3 2.644, C5 2.714
C5: O4 2.714, C6 2.834, H19 2.051, H20 2.058
C6: C5 2.834, C7 2.520, H21 2.048
C7: C6 2.520, S8 3.349, H22 2.049
S8: C7 3.349, C9 3.399, O10 2.809
C9: S8 3.399, H23 2.058, H24 2.054, H25 2.055
O10: S8 2.809
S11: C3 3.427, C12 3.333, O13 2.715, O14 2.716
C12: S11 3.333, H26 2.051, H27 2.055, H28 2.052
O13: S11 2.715
O14: S11 2.716

Double bonds: C1=C2, C6=C7, S8=O10, S11=O13, S11=O14

C3 [C@@H]: H18, O4, S11 clockwise seen from C2
C6=C7 Z: C5 and S8 on the same side

CC(=O)C/C=C\CC(C)(C)C

C1: at (-1.710, 0.416, -6.075)
C2: at (-0.309, 2.233, -4.391)
O3: at (1.973, 2.397, -4.421)
C4: at (-1.893, 3.834, -2.609)
C5: at (-3.427, 2.238, -0.811)
C6: at (-2.514, 1.120, 1.263)
C7: at (0.163, 1.225, 2.168)
C8: at (1.448, -1.375, 2.465)
C9: at (0.067, -2.980, 4.424)
C10: at (1.504, -2.761, -0.064)
C11: at (4.155, -0.920, 3.356)
H12: at (-2.688, -0.976, -4.912)
H13: at (-0.390, -0.528, -7.330)
H14: at (-3.141, 1.417, -7.169)
H15: at (-0.612, 5.091, -1.609)
H16: at (-3.167, 4.989, -3.750)
H17: at (-5.411, 1.986, -1.256)
H18: at (-3.833, 0.053, 2.410)
H19: at (0.207, 2.159, 4.015)
H20: at (1.306, 2.363, 0.884)
H21: at (1.076, -4.752, 4.729)
H22: at (-1.844, -3.450, 3.816)
H23: at (-0.054, -1.997, 6.234)
H24: at (2.524, -1.667, -1.482)
H25: at (-0.405, -3.105, -0.765)
H26: at (2.441, -4.586, 0.141)
H27: at (5.191, 0.228, 1.993)
H28: at (4.178, 0.057, 5.172)
H29: at (5.156, -2.708, 3.579)

Bonds of each atom but hydrogen, with their lengths:
C1: C2 2.846, H12 2.061, H13 2.051, H14 2.061
C2: C1 2.846, O3 2.288, C4 2.872
O3: C2 2.288
C4: C2 2.872, C5 2.852, H15 2.055, H16 2.064
C5: C4 2.852, C6 2.527, H17 2.049
C6: C5 2.527, C7 2.828, H18 2.048
C7: C6 2.828, C8 2.915, H19 2.070, H20 2.062
C8: C7 2.915, C9 2.885, C10 2.884, C11 2.886
C9: C8 2.885, H21 2.062, H22 2.060, H23 2.063
C10: C8 2.884, H24 2.061, H25 2.063, H26 2.062
C11: C8 2.886, H27 2.061, H28 2.062, H29 2.061

Double bonds: C2=O3, C5=C6

C5=C6 Z: C4 and C7 on the same side

CC(=O)OC/N=C/c1ccc(C(F)(F)F)cc1

C1: at (4.678, 3.878, -6.771)
C2: at (2.699, 1.872, -6.489)
O3: at (3.046, -0.366, -6.652)
O4: at (0.414, 2.915, -6.003)
C5: at (-1.640, 1.167, -5.744)
N6: at (-2.037, 0.148, -3.272)
C7: at (-0.517, 0.664, -1.490)
C8: at (-0.865, -0.372, 1.066)
C9: at (0.814, 0.330, 2.972)
C10: at (0.530, -0.604, 5.404)
C11: at (-1.444, -2.257, 5.930)
C12: at (-1.698, -3.254, 8.572)
F13: at (-1.905, -1.374, 10.257)
F14: at (-3.718, -4.737, 8.852)
F15: at (0.330, -4.612, 9.249)
C16: at (-3.125, -2.977, 4.042)
C17: at (-2.837, -2.034, 1.614)
H18: at (4.811, 4.966, -5.031)
H19: at (6.479, 3.001, -7.192)
H20: at (4.144, 5.175, -8.275)
H21: at (-3.313, 2.234, -6.277)
H22: at (-1.357, -0.403, -7.040)
H23: at (1.111, 1.904, -1.750)
H24: at (2.344, 1.617, 2.545)
H25: at (1.827, -0.055, 6.883)
H26: at (-4.648, -4.265, 4.474)
H27: at (-4.120, -2.567, 0.122)

Bonds of each atom but hydrogen, with their lengths:
C1: C2 2.832, H18 2.056, H19 2.047, H20 2.057
C2: C1 2.832, O3 2.271, O4 2.558
O3: C2 2.271
O4: C2 2.558, C5 2.710
C5: O4 2.710, N6 2.703, H21 2.055, H22 2.055
N6: C5 2.703, C7 2.398
C7: N6 2.398, C8 2.780, H23 2.063
C8: C7 2.780, C9 2.635, C17 2.637
C9: C8 2.635, C10 2.621, H24 2.044
C10: C9 2.621, C11 2.628, H25 2.042
C11: C10 2.628, C12 2.835, C16 2.628
C12: C11 2.835, F13 2.533, F14 2.522, F15 2.533
F13: C12 2.533
F14: C12 2.522
F15: C12 2.533
C16: C11 2.628, C17 2.621, H26 2.041
C17: C8 2.637, C16 2.621, H27 2.039

Double bonds: C2=O3, N6=C7
Aromatic bonds: C8:C9, C8:C17, C9:C10, C10:C11, C11:C16, C16:C17

N6=C7 E: C5 and C8 on opposite sides

COC(=O)CSSCc1ccc(C(F)(F)F)cc1

C1: at (7.232, 4.376, 1.841)
O2: at (5.162, 4.496, 0.102)
C3: at (3.245, 2.943, 0.651)
O4: at (3.183, 1.591, 2.480)
C5: at (1.174, 3.093, -1.294)
S6: at (2.179, 1.989, -4.399)
S7: at (3.944, -1.329, -3.671)
C8: at (1.383, -3.650, -3.717)
C9: at (-0.694, -3.012, -1.911)
C10: at (-2.982, -2.068, -2.813)
C11: at (-4.861, -1.307, -1.147)
C12: at (-4.453, -1.494, 1.443)
C13: at (-6.514, -0.699, 3.216)
F14: at (-5.672, -0.343, 5.568)
F15: at (-7.605, 1.459, 2.471)
F16: at (-8.358, -2.435, 3.345)
C17: at (-2.188, -2.453, 2.368)
C18: at (-0.319, -3.205, 0.690)
H19: at (8.052, 2.492, 1.830)
H20: at (6.595, 4.824, 3.741)
H21: at (8.587, 5.760, 1.178)
H22: at (0.644, 5.060, -1.607)
H23: at (-0.441, 2.020, -0.629)
H24: at (0.680, -3.812, -5.642)
H25: at (2.323, -5.412, -3.205)
H26: at (-3.278, -1.893, -4.827)
H27: at (-6.623, -0.553, -1.853)
H28: at (-1.869, -2.566, 4.379)
H29: at (1.476, -3.867, 1.408)

Bonds of each atom but hydrogen, with their lengths:
C1: O2 2.706, H19 2.055, H20 2.053, H21 2.047
O2: C1 2.706, C3 2.527
C3: O2 2.527, O4 2.275, C5 2.845
O4: C3 2.275
C5: C3 2.845, S6 3.445, H22 2.061, H23 2.050
S6: C5 3.445, S7 3.828
S7: S6 3.828, C8 3.457
C8: S7 3.457, C9 2.825, H24 2.056, H25 2.062
C9: C8 2.825, C10 2.634, C18 2.635
C10: C9 2.634, C11 2.624, H26 2.043
C11: C10 2.624, C12 2.629, H27 2.042
C12: C11 2.629, C13 2.833, C17 2.628
C13: C12 2.833, F14 2.523, F15 2.530, F16 2.536
F14: C13 2.523
F15: C13 2.530
F16: C13 2.536
C17: C12 2.628, C18 2.622, H28 2.039
C18: C9 2.635, C17 2.622, H29 2.043

Double bond: C3=O4
Aromatic bonds: C9:C10, C9:C18, C10:C11, C11:C12, C12:C17, C17:C18

NCC1=C[C@@H](Cl)C1

N1: at (4.087, -0.680, -2.008)
C2: at (1.596, -1.881, -1.946)
C3: at (-0.243, -0.658, -0.200)
C4: at (-1.603, -1.434, 1.797)
C5: at (-2.881, 1.075, 2.134)
Cl6: at (-2.356, 2.610, 5.100)
C7: at (-1.217, 2.042, -0.087)
H8: at (3.937, 1.116, -2.643)
H9: at (4.797, -0.572, -0.236)
H10: at (0.845, -1.862, -3.867)
H11: at (1.834, -3.857, -1.414)
H12: at (-1.796, -3.204, 2.794)
H13: at (-4.904, 1.134, 1.806)
H14: at (-2.254, 2.718, -1.734)
H15: at (0.158, 3.454, 0.502)

Bonds of each atom but hydrogen, with their lengths:
N1: C2 2.766, H8 1.911, H9 1.912
C2: N1 2.766, C3 2.815, H10 2.063, H11 2.060
C3: C2 2.815, C4 2.538, C7 2.873
C4: C3 2.538, C5 2.836, H12 2.041
C5: C4 2.836, Cl6 3.381, C7 2.939, H13 2.050
Cl6: C5 3.381
C7: C3 2.873, C5 2.939, H14 2.060, H15 2.057

Double bond: C3=C4

C5 [C@@H]: H13, Cl6, C7 clockwise seen from C4

C=CCC(O)O

C1: at (-0.911, 0.121, 3.913)
C2: at (-1.404, -0.744, 1.598)
C3: at (-1.378, 0.881, -0.716)
C4: at (0.949, 0.357, -2.327)
O5: at (3.202, 0.802, -1.017)
O6: at (0.777, -2.173, -3.139)
H7: at (-0.900, -1.121, 5.535)
H8: at (-0.541, 2.106, 4.244)
H9: at (-1.762, -2.738, 1.318)
H10: at (-3.045, 0.529, -1.873)
H11: at (-1.352, 2.871, -0.192)
H12: at (1.011, 1.632, -3.945)
H13: at (3.035, 0.029, 0.623)
H14: at (2.315, -2.553, -4.023)

Bonds of each atom but hydrogen, with their lengths:
C1: C2 2.520, H7 2.043, H8 2.046
C2: C1 2.520, C3 2.828, H9 2.045
C3: C2 2.828, C4 2.878, H10 2.059, H11 2.058
C4: C3 2.878, O5 2.644, O6 2.663, H12 2.061
O5: C4 2.644, H13 1.821
O6: C4 2.663, H14 1.814

Double bond: C1=C2

N#C[SiH2]OC[N+](=O)[O-]

N1: at (6.316, 3.813, -1.006)
C2: at (4.681, 2.581, -0.230)
Si3: at (2.089, 0.628, 1.097)
O4: at (0.484, -0.070, -1.487)
C5: at (-2.061, -0.421, -1.673)
N6: at (-3.041, -2.021, 0.497)
O7: at (-1.646, -2.224, 2.334)
O8: at (-5.137, -2.907, 0.277)
H9: at (0.686, 2.280, 2.820)
H10: at (3.324, -1.527, 2.295)
H11: at (-2.547, -1.456, -3.374)
H12: at (-3.148, 1.324, -1.544)

Bonds of each atom but hydrogen, with their lengths:
N1: C2 2.189
C2: N1 2.189, Si3 3.506
Si3: C2 3.506, O4 3.121, H9 2.769, H10 2.758
O4: Si3 3.121, C5 2.576
C5: O4 2.576, N6 2.869, H11 2.050, H12 2.060
N6: C5 2.869, O7 2.316, O8 2.286
O7: N6 2.316
O8: N6 2.286

Double bond: N6=O7
Triple bond: N1#C2